# Geometry and vibrations (computed, gas phase, Å, at the energy minimum)

## CC1CCN(C(=O)Nc2cnnnc2CCCc2cnno2)CC1, C15H21N7O2

Harmonic vibrations (cm^-1): 14, 18, 41, 49, 57, 58, 67, 77, 87, 123, 166, 178, 202, 211, 220, 237, 240, 267, 296, 312, 320, 328, 350, 420, 440, 444, 450, 471, 475, 495, 557, 578, 587, 637, 645, 656, 684, 688, 697, 764, 788, 794, 806, 818, 820, 823, 878, 888, 919, 927, 956, 963, 974, 977, 986, 990, 1008, 1025, 1037, 1040, 1052, 1076, 1090, 1107, 1120, 1127, 1161, 1168, 1172, 1190, 1219, 1240, 1244, 1246, 1261, 1272, 1297, 1302, 1314, 1331, 1336, 1342, 1361, 1371, 1378, 1381, 1393, 1402, 1407, 1414, 1416, 1418, 1443, 1449, 1477, 1484, 1491, 1492, 1502, 1505, 1507, 1508, 1516, 1523, 1588, 1615, 1621, 1748, 2988, 2992, 2997, 3025, 3026, 3028, 3034, 3050, 3054, 3080, 3093, 3094, 3102, 3103, 3111, 3112, 3144, 3152, 3263, 3298, 3637
Zero-point energy: 232.3 kcal/mol
Entropy at 298.15 K (vibrations below 60 cm^-1 counted as 60): 653.9 J/(mol K)
Rotational constants (GHz): 0.274, 0.188, 0.118

45
CC1CCN(C(=O)Nc2cnnnc2CCCc2cnno2)CC1 C15H21N7O2
H 0.544 -1.342 -2.924
H -3.266 0.473 -3.695
H 0.609 1.076 -2.495
C 3.070 -2.874 1.205
N -0.013 4.108 3.488
H -2.311 -2.517 -3.513
H -2.878 1.946 -1.703
H -2.583 -1.633 -5.016
H -0.206 -0.699 2.447
C 0.105 0.411 -1.782
C 0.207 2.254 2.007
H 0.443 0.693 0.715
C -1.017 1.896 -0.104
H 2.463 0.283 3.585
H -0.917 0.079 -4.315
H -0.749 -1.552 -1.754
C 1.653 0.335 2.858
C 1.270 -2.175 2.965
C 1.882 -2.370 1.625
C -0.333 -0.860 -2.491
C -2.538 0.191 -2.933
C 0.648 -0.788 3.121
N 2.044 -2.252 -0.595
H 0.261 -0.684 4.134
H -1.014 -2.379 -4.700
N -0.010 1.584 0.813
H -3.048 -0.459 -2.216
H 2.047 -2.333 3.713
C -2.065 1.444 -2.216
H 2.102 0.222 1.866
N 3.095 -2.770 -0.166
O -1.822 2.781 0.116
C -1.847 -1.848 -4.241
N -1.049 1.107 -1.221
N 1.258 2.319 4.143
H 0.829 0.164 -1.011
O 1.198 -1.965 0.552
H 3.888 -3.288 1.762
N 0.742 3.510 4.388
H -0.917 4.068 1.648
C -0.288 3.517 2.325
H 0.508 -2.940 3.123
H -1.639 2.151 -2.939
C -1.378 -0.571 -3.562
C 1.021 1.687 2.992

## C=C[C@@H](O/C=C\C(=O)OC)[Si](C)(C)C, C10H18O3Si

Harmonic vibrations (cm^-1): 19, 36, 40, 55, 68, 96, 123, 146, 151, 162, 165, 166, 177, 183, 206, 207, 238, 244, 300, 312, 349, 385, 389, 556, 582, 635, 651, 685, 704, 706, 731, 747, 765, 785, 814, 818, 868, 872, 886, 904, 935, 963, 967, 1019, 1025, 1050, 1102, 1152, 1186, 1191, 1211, 1226, 1288, 1290, 1296, 1306, 1315, 1344, 1450, 1453, 1455, 1462, 1463, 1467, 1472, 1480, 1484, 1495, 1509, 1678, 1693, 1773, 2984, 3028, 3029, 3029, 3061, 3108, 3111, 3114, 3115, 3118, 3120, 3140, 3148, 3148, 3159, 3173, 3234, 3248
Zero-point energy: 164.7 kcal/mol
Entropy at 298.15 K (vibrations below 60 cm^-1 counted as 60): 587.0 J/(mol K)
Rotational constants (GHz): 1.045, 0.303, 0.273

32
C=C[C@@H](O/C=C\C(=O)OC)[Si](C)(C)C C10H18O3Si
H -2.865 -2.691 0.546
O 0.220 -0.509 -0.399
H 2.168 1.330 0.864
C 0.296 -1.254 0.829
C 0.364 -0.675 -2.749
C -0.032 0.708 -3.024
C -0.928 1.286 1.937
H 1.203 -1.497 3.932
C 0.433 -0.729 3.839
H -0.875 2.102 2.659
H 1.201 -1.876 0.815
H -0.334 2.303 -5.803
H -1.888 0.784 2.063
H 0.603 0.002 4.631
C -2.029 -2.044 0.324
O -0.014 0.941 -4.356
O -0.340 1.552 -2.216
C 2.123 0.933 1.879
H -0.896 1.709 0.932
H 2.265 1.764 2.571
C 0.453 -1.201 -1.518
H -0.535 -1.195 4.022
H 2.955 0.241 2.014
H 0.288 2.993 -4.279
Si 0.483 0.099 2.167
C -0.392 2.269 -4.720
H -2.136 -1.338 -0.487
C -0.902 -2.119 1.034
H -0.823 -2.829 1.850
H -1.402 2.484 -4.383
H 0.597 -1.307 -3.590
H 0.739 -2.239 -1.382

## C#C[C@@H]1C[C@H]1S(C)(=O)=O, C6H8O2S

Harmonic vibrations (cm^-1): 62, 91, 142, 196, 217, 228, 304, 332, 370, 474, 499, 513, 540, 632, 669, 721, 784, 822, 909, 914, 967, 979, 993, 1076, 1090, 1106, 1146, 1180, 1219, 1287, 1354, 1376, 1407, 1461, 1463, 1485, 2182, 3062, 3162, 3168, 3175, 3179, 3200, 3264, 3463
Zero-point energy: 81.3 kcal/mol
Entropy at 298.15 K (vibrations below 60 cm^-1 counted as 60): 401.0 J/(mol K)
Rotational constants (GHz): 3.009, 0.875, 0.808

17
C#C[C@@H]1C[C@H]1S(C)(=O)=O C6H8O2S
H -3.196 2.107 -2.223
O 1.844 -0.256 2.190
C 2.353 0.362 -0.279
H -0.307 1.139 0.975
C -1.378 -0.817 0.895
H 1.964 0.208 -1.281
C -0.221 0.107 0.669
C -2.579 1.398 -1.731
H -0.577 -1.123 -1.125
C -1.047 -0.373 -0.504
H -1.146 -1.843 1.137
C -1.882 0.585 -1.177
H -2.249 -0.390 1.365
S 1.386 -0.565 0.869
H 2.325 1.411 0.001
H 3.367 -0.023 -0.198
O 1.342 -1.927 0.418

## CC(=O)[C@@H](O)/C=C\CN, C6H11NO2

Harmonic vibrations (cm^-1): 49, 73, 87, 140, 147, 209, 249, 297, 318, 391, 434, 475, 520, 561, 625, 655, 759, 851, 872, 922, 994, 999, 1020, 1034, 1081, 1113, 1136, 1190, 1217, 1257, 1283, 1311, 1330, 1402, 1411, 1426, 1450, 1479, 1485, 1534, 1654, 1705, 1768, 3015, 3020, 3045, 3073, 3119, 3150, 3164, 3172, 3484, 3571, 3684
Zero-point energy: 106.4 kcal/mol
Entropy at 298.15 K (vibrations below 60 cm^-1 counted as 60): 419.1 J/(mol K)
Rotational constants (GHz): 2.444, 1.077, 0.863

20
CC(=O)[C@@H](O)/C=C\CN C6H11NO2
O -1.050 0.648 -2.908
H -0.187 -1.788 1.461
H -0.979 -0.139 3.012
H -0.500 -1.236 -2.925
C -0.213 -0.668 -1.132
N -0.395 0.131 2.229
H 1.022 -1.419 2.678
H 2.459 -0.404 1.082
C 1.439 -0.591 0.769
H 0.112 2.300 -0.767
C -0.747 0.631 -1.733
O -0.146 -1.655 -2.127
H -0.926 -0.955 -0.351
H -1.150 1.522 0.170
C 0.463 -0.998 1.838
H 0.181 0.898 2.555
C 1.142 -0.451 -0.524
C -0.867 1.825 -0.837
H 1.920 -0.182 -1.229
H -1.574 2.531 -1.262

## N#C[C@@](O)(C[N+](=O)[O-])C(N)=O, C4H5N3O4

Harmonic vibrations (cm^-1): 38, 43, 93, 137, 139, 198, 273, 336, 355, 365, 404, 455, 473, 560, 588, 591, 620, 637, 708, 764, 802, 931, 944, 1006, 1108, 1140, 1194, 1272, 1323, 1364, 1405, 1435, 1466, 1614, 1622, 1790, 2289, 3102, 3194, 3603, 3719, 3743
Zero-point energy: 68.4 kcal/mol
Entropy at 298.15 K (vibrations below 60 cm^-1 counted as 60): 429.5 J/(mol K)
Rotational constants (GHz): 1.795, 0.800, 0.769

16
N#C[C@@](O)(C[N+](=O)[O-])C(N)=O C4H5N3O4
H -2.498 -0.712 0.718
C 1.214 -0.092 0.272
O 1.609 -1.245 -1.721
N 2.100 -0.528 -0.851
C -1.006 0.641 1.046
N -0.413 1.771 -2.152
H 1.292 -0.868 1.032
H -0.269 -1.562 -1.204
O 3.258 -0.173 -0.812
C -0.242 0.046 -0.165
N -2.199 0.071 1.269
C -0.343 1.021 -1.275
H 1.604 0.846 0.647
O -0.830 -1.177 -0.516
H -2.757 0.413 2.030
O -0.517 1.548 1.683

## O=S(=O)(Nc1ccccc1)[C@@H]1C[C@H]1SCc1nscc1CCO, C15H18N2O3S3

Harmonic vibrations (cm^-1): 15, 38, 47, 61, 66, 80, 92, 101, 115, 120, 148, 155, 166, 203, 221, 251, 270, 291, 298, 314, 334, 350, 362, 373, 403, 418, 429, 459, 510, 520, 537, 557, 576, 590, 619, 625, 669, 698, 707, 720, 753, 772, 773, 794, 809, 840, 842, 856, 868, 886, 901, 921, 925, 927, 932, 950, 961, 988, 1004, 1016, 1028, 1047, 1052, 1089, 1090, 1102, 1110, 1137, 1147, 1170, 1173, 1185, 1193, 1206, 1222, 1227, 1252, 1254, 1264, 1294, 1321, 1356, 1358, 1362, 1387, 1400, 1405, 1410, 1444, 1459, 1461, 1478, 1490, 1508, 1522, 1533, 1560, 1637, 1650, 3021, 3047, 3058, 3093, 3100, 3142, 3155, 3172, 3185, 3188, 3192, 3193, 3212, 3224, 3232, 3255, 3483, 3791
Zero-point energy: 200.1 kcal/mol
Entropy at 298.15 K (vibrations below 60 cm^-1 counted as 60): 648.7 J/(mol K)
Rotational constants (GHz): 0.285, 0.189, 0.157

41
O=S(=O)(Nc1ccccc1)[C@@H]1C[C@H]1SCc1nscc1CCO C15H18N2O3S3
C -1.080 -1.532 1.114
H -1.479 4.816 0.619
H -1.809 -1.681 0.328
H -2.278 0.570 0.448
H 2.326 -0.672 -3.012
H 3.095 -2.898 -2.279
H -1.017 -2.309 -3.873
H 1.603 -1.975 -3.938
H -0.151 0.765 3.431
C -0.073 0.069 -1.731
H 1.467 -3.134 2.683
H 1.943 0.534 -1.214
C 0.759 -2.355 2.443
C -0.541 2.874 1.129
C 0.939 0.863 -0.961
C 0.760 -1.158 3.149
C -0.147 -0.145 2.852
C 2.134 -2.514 -1.939
N -1.365 0.324 -1.577
H 1.439 -3.356 -1.872
S 0.906 2.650 -1.260
S -1.994 2.231 1.865
H 0.359 4.823 0.653
H -0.217 -3.474 0.887
O 2.361 -1.942 -0.664
C 0.244 -0.990 -2.636
N -2.017 0.648 1.427
S -2.251 -0.687 -2.519
H 1.552 -1.978 -0.146
C 1.617 -1.499 -2.956
H 0.370 2.519 1.590
H 1.472 -1.003 3.947
C -0.556 4.261 0.550
H 0.811 0.692 0.109
H -1.501 2.853 -0.852
C -0.915 -1.512 -3.153
O -3.110 2.813 1.193
C -1.066 -0.323 1.817
O -1.853 2.301 3.280
C -0.178 -2.539 1.430
C -0.562 3.071 -0.362